## Bond lengths and angles of C[Si](C)(C)[C@@H]1C[C@@H](S(N)(=O)=O)CS1, computed (gas phase, atoms numbered as in the SMILES, hydrogens last)

bond,length (Å)
C1-Si2,1.867
Si2-C3,1.869
Si2-C4,1.865
Si2-C5,1.890
C5-C6,1.541
C6-C7,1.527
C7-S8,1.776
S8-N9,1.647
S8=O10,1.429
S8=O11,1.430
C7-C12,1.519
C12-S13,1.815
S13-C5,1.842

angle,value (degrees)
C1-Si2-C3,109.7
C1-Si2-C4,110.6
C1-Si2-C5,109.8
C3-Si2-C4,110.1
C3-Si2-C5,108.0
C4-Si2-C5,108.5
Si2-C5-C6,114.8
Si2-C5-S13,109.9
C6-C5-S13,106.4
C5-C6-C7,107.0
C6-C7-S8,110.1
C6-C7-C12,106.5
S8-C7-C12,113.2
C7-S8-N9,102.7